Calculated positions (nm) and forces (kJ/mol/nm, ±9), distorted molecules. Atoms in the order of the SMILES, hydrogens last

C=C(/C=C\OC(C)=O)C(N)=O:

Energy above the relaxed shape: 748.4 kJ/mol

20
positions, forces
C -0.0382 0.0492 -0.1396 7702 7824 -3729
C 0.0543 0.1276 -0.0727 -6560 -6907 5039
C 0.0651 0.1173 0.0743 -1988 -4990 303
C 0.0247 0.0029 0.1487 2178 6062 -542
O -0.0559 -0.0842 0.1009 -2998 -3775 2118
C -0.1124 -0.1740 0.2006 503 -5882 2423
C -0.2020 -0.2854 0.1193 445 2777 333
O -0.0894 -0.2120 0.3289 -339 4184 -6934
C 0.1400 0.2104 -0.1173 8378 12358 -8552
N 0.1658 0.2094 -0.2827 1512 -2331 1338
O 0.1880 0.3262 -0.0760 -2013 -5407 -103
H -0.0488 0.0701 -0.2409 -177 37 -1627
H -0.0950 -0.0076 -0.0989 -6394 -6423 4847
H 0.1468 0.1552 0.1199 2039 2117 1295
H 0.0359 0.0083 0.2549 463 -421 492
H -0.2883 -0.2130 0.0848 1395 -2089 -232
H -0.1452 -0.3588 0.0467 -1108 2126 1071
H -0.2343 -0.3407 0.2049 -581 -581 116
H 0.1626 0.0969 -0.3228 826 4116 1259
H 0.2622 0.2736 -0.3075 -3286 -2796 1087

CC(=O)C/C=C\C=C\CCO:

Energy above the relaxed shape: 780.6 kJ/mol

25
positions, forces
C -0.0724 0.3155 0.1322 -2801 -4711 1849
C -0.0101 0.1738 0.0941 3884 -584 6392
O -0.0241 0.0659 0.1684 -498 4086 -3809
C 0.1362 0.1958 0.0271 -7708 -8481 -1500
C 0.0930 0.1704 -0.1096 -2238 4345 -7650
C 0.0409 0.0652 -0.1926 5747 5024 11217
C 0.0296 -0.0303 -0.1022 -4354 -10665 -4410
C -0.0287 -0.1565 -0.1508 130 150 3877
C -0.0598 -0.3004 -0.0767 2018 6293 1240
C -0.0167 -0.2984 0.0653 5362 -1249 -1550
O -0.0942 -0.2346 0.1480 -1827 4845 2519
H -0.0974 0.3455 0.0364 -900 1740 -1363
H -0.0187 0.3815 0.1977 1044 -34 -338
H -0.1641 0.2810 0.1992 1276 1065 -1682
H 0.1835 0.1085 0.0469 2137 -2055 1741
H 0.1812 0.2759 0.0316 3920 7611 1122
H 0.0714 0.2716 -0.1682 875 -1449 1134
H 0.0019 0.0661 -0.2758 -3443 591 -8007
H 0.0727 -0.0527 -0.0174 2385 408 4227
H -0.0865 -0.1578 -0.2355 -905 518 -2434
H -0.0107 -0.3644 -0.1327 2836 -3181 -2370
H -0.1550 -0.3313 -0.0829 -3717 -335 -239
H 0.1043 -0.2518 0.0693 -2835 -1453 -96
H -0.0159 -0.3978 0.1050 648 -995 -114
H -0.0661 -0.1382 0.1468 -1037 -1485 244

N[C@H]1CC[C@H]1C(F)F:

Energy above the relaxed shape: 67.2 kJ/mol

17
positions, forces
N 0.0089 0.0220 0.2013 -15 2540 -2483
C 0.0072 -0.0585 0.0804 -932 -2694 713
C -0.1288 -0.0817 -0.0006 2941 2944 -2097
C -0.0337 -0.0668 -0.1348 -528 668 1617
C 0.0830 -0.0126 -0.0454 -1814 -145 -263
C 0.0982 0.1346 -0.0562 1443 1247 549
F -0.0227 0.1951 -0.0401 -130 176 -486
F 0.1538 0.1748 -0.1786 -920 -569 1005
H -0.0540 0.1059 0.1847 1077 -1238 346
H -0.0329 -0.0290 0.2713 -982 -1225 1919
H 0.0409 -0.1672 0.1104 -194 2033 -569
H -0.1831 -0.1699 0.0030 -821 -1542 475
H -0.1907 0.0076 -0.0011 -228 -102 405
H -0.0612 0.0011 -0.2153 -362 1 213
H -0.0167 -0.1621 -0.1762 516 -1061 -447
H 0.1762 -0.0589 -0.0570 1363 -511 -260
H 0.1640 0.1796 0.0224 -414 -525 -637

O=C1NC(=O)[C@@H](O)[C@H]1[N+](=O)[O-]:

Energy above the relaxed shape: 498.1 kJ/mol

15
positions, forces
O -0.1278 0.2357 0.0140 -1609 2312 915
C -0.0977 0.1246 -0.0052 2998 -1334 -5562
N -0.0684 0.0691 -0.1387 -3173 3655 533
C -0.0147 -0.0605 -0.1433 -9083 11020 18362
O 0.0320 -0.1021 -0.2259 9851 -10520 -17335
C -0.0190 -0.0991 0.0149 -3599 -2474 -4391
O 0.0767 -0.1917 0.0369 -3110 4207 12143
C -0.0337 0.0313 0.0800 863 -2295 6563
N 0.1055 0.0616 0.1334 -401 3115 -15738
O 0.1826 0.0942 0.0236 -2058 -964 3409
O 0.1413 0.0548 0.2353 2971 -995 11044
H -0.0963 0.1385 -0.2154 809 -1897 1055
H -0.1232 -0.1499 0.0205 1218 677 225
H 0.1048 -0.2216 -0.0334 4384 -4363 -10726
H -0.0878 0.0242 0.1768 -63 -143 -499

C(#CC1CCC1)C[C@H]1CO1:

Energy above the relaxed shape: 742.1 kJ/mol

22
positions, forces
C -0.1036 0.0724 -0.0307 7396 -2683 9451
C -0.0094 0.0369 0.0898 -27482 9904 -33860
C 0.0581 0.0127 0.1719 17858 -6471 22457
C 0.1855 0.0984 0.1937 1285 175 657
C 0.2590 -0.0308 0.2356 136 -6 -14
C 0.1511 -0.1108 0.1596 1105 -750 503
C -0.1899 0.1019 -0.1450 -12 -52 -11
C -0.1545 0.0162 -0.2638 71 -52 -82
C -0.2254 -0.1085 -0.2901 3 13 29
O -0.2532 0.0097 -0.3664 -41 4 -28
H 0.0020 0.0068 0.2652 281 -202 933
H 0.1794 0.1805 0.2648 -103 -44 17
H 0.2224 0.1356 0.0982 -177 -41 -46
H 0.3624 -0.0427 0.2045 3 -2 -17
H 0.2517 -0.0471 0.3430 -12 2 -9
H 0.1791 -0.1261 0.0555 -142 103 -34
H 0.1158 -0.2045 0.2019 -90 49 38
H -0.1805 0.2071 -0.1725 18 46 -5
H -0.2944 0.0844 -0.1194 -76 -8 1
H -0.0528 0.0261 -0.3002 -20 10 26
H -0.1765 -0.1877 -0.3452 2 -1 -5
H -0.3045 -0.1388 -0.2227 -1 4 -2

O=C(CCl)NCc1ccc(Cl)cc1:

Energy above the relaxed shape: 144.0 kJ/mol

22
positions, forces
O -0.0848 0.1527 0.2212 -2 -35 4
C -0.0512 0.2072 0.1174 6 23 16
C 0.0252 0.3380 0.1282 16 3 -16
Cl 0.0778 0.4105 -0.0259 -8 -8 5
N -0.0787 0.1602 -0.0056 32 -10 -37
C -0.1466 0.0332 -0.0246 -6 49 -17
C -0.0508 -0.0821 -0.0408 31 -33 -16
C -0.0331 -0.1431 -0.1645 -26 103 235
C 0.0569 -0.2481 -0.1802 754 -935 -264
C 0.1295 -0.2913 -0.0703 861 -994 -152
Cl 0.2755 -0.4610 -0.0938 -2326 2702 372
C 0.1135 -0.2319 0.0544 809 -901 35
C 0.0230 -0.1276 0.0686 -121 79 -188
H 0.1138 0.3203 0.1882 -1 -4 -1
H -0.0382 0.4100 0.1787 -12 7 4
H -0.0383 0.2078 -0.0845 -15 -8 12
H -0.2105 0.0414 -0.1124 -1 -5 5
H -0.2096 0.0182 0.0628 -11 -15 15
H -0.0901 -0.1091 -0.2499 33 -47 -28
H 0.0706 -0.2959 -0.2761 -32 32 -26
H 0.1707 -0.2677 0.1387 -23 37 32
H 0.0092 -0.0806 0.1651 43 -44 11